Geometry and vibrations (calculated, gas phase, Å, at the energy minimum)

C=C(CO)CO/C=C/c1ccc(F)cc1, C12H13FO2:

28
C=C(CO)CO/C=C/c1ccc(F)cc1 C12H13FO2
H -1.116 1.682 -0.841
O 1.947 3.490 -1.913
H 0.437 4.467 -2.821
H -0.404 3.084 -4.567
C 0.789 0.099 0.052
H 0.084 3.994 -1.155
H -2.285 -3.130 3.763
H 1.817 -3.945 2.925
C -0.381 1.345 -1.581
C -0.535 2.285 -3.851
C 0.551 3.668 -2.092
O 0.843 1.063 -0.901
C 0.915 -2.388 1.731
H 1.762 -0.050 0.496
C -0.288 -0.598 0.435
H -0.754 0.436 -2.057
C -1.398 -2.908 3.190
H -2.300 -1.375 2.003
H 1.808 -2.224 1.144
C -1.393 -1.932 2.201
C -0.229 -3.604 3.433
H 2.059 2.695 -1.383
C -0.132 2.423 -2.588
C -0.241 -1.646 1.464
C 0.931 -3.363 2.719
H -1.007 1.376 -4.197
F -0.223 -4.555 4.383
H -1.258 -0.388 0.008

Frequencies (harmonic, cm-1): 26, 32, 55, 84, 94, 117, 157, 168, 204, 284, 301, 366, 384, 395, 416, 422, 440, 453, 492, 529, 610, 642, 646, 724, 738, 813, 816, 828, 857, 880, 903, 947, 951, 958, 969, 974, 997, 1010, 1033, 1061, 1075, 1113, 1177, 1186, 1221, 1258, 1265, 1270, 1304, 1322, 1330, 1346, 1361, 1374, 1402, 1442, 1445, 1468, 1507, 1519, 1552, 1635, 1658, 1696, 1711, 2996, 3003, 3068, 3110, 3146, 3182, 3189, 3193, 3203, 3215, 3216, 3236, 3813
Zero-point energy: 6.136 eV
Entropy at 298.15 K (vibrations below 60 cm^-1 counted as 60): 505.2 J/(mol K)
Rotational constants (GHz): 2.173, 0.179, 0.172

C=C(CO)CO/C=C\c1ccc(F)cc1, C12H13FO2:

28
C=C(CO)CO/C=C\c1ccc(F)cc1 C12H13FO2
H 3.516 -0.630 -0.017
O 1.077 1.565 2.121
C 0.887 0.154 2.102
H -4.596 -0.269 -1.676
H -0.343 -2.236 -1.771
C 2.710 0.017 0.339
H 3.087 1.029 0.461
C -2.490 -0.747 -1.586
F -4.432 2.269 -1.221
C -1.187 -0.273 -1.390
H -2.644 -1.800 -1.781
C 1.185 -1.070 -1.056
C -3.590 0.097 -1.530
H 1.891 -1.894 -1.079
H 2.360 -1.807 3.271
H 3.627 -1.974 1.934
H -0.020 1.494 -1.017
O 1.689 0.124 -0.654
H 0.081 -0.108 1.411
C -0.090 -1.241 -1.428
C 2.744 -1.478 2.315
H 0.230 1.983 1.963
C -2.106 1.956 -1.093
C -3.375 1.439 -1.279
H 0.627 -0.217 3.096
H -1.982 3.014 -0.918
C 2.154 -0.495 1.635
C -1.013 1.099 -1.151

Frequencies (harmonic, cm-1): 13, 33, 37, 77, 94, 124, 153, 161, 223, 260, 277, 305, 340, 400, 418, 425, 455, 475, 527, 566, 595, 640, 700, 719, 730, 781, 797, 831, 847, 851, 861, 936, 937, 961, 976, 985, 989, 1017, 1034, 1059, 1079, 1116, 1124, 1181, 1220, 1240, 1253, 1268, 1282, 1308, 1321, 1338, 1344, 1388, 1432, 1436, 1451, 1471, 1495, 1512, 1550, 1631, 1655, 1702, 1711, 3019, 3032, 3064, 3129, 3144, 3144, 3180, 3185, 3206, 3216, 3233, 3235, 3861
Zero-point energy: 6.123 eV
Entropy at 298.15 K (vibrations below 60 cm^-1 counted as 60): 506.1 J/(mol K)
Rotational constants (GHz): 1.155, 0.308, 0.274

C=C(CO)CO/C=C/c1ccc(N)cc1, C12H15NO2:

30
C=C(CO)CO/C=C/c1ccc(N)cc1 C12H15NO2
H -4.405 -1.878 -1.316
H 3.881 -1.219 2.111
H 4.876 -0.110 3.063
H -2.587 -1.530 0.296
C -3.573 -1.237 -1.576
H -5.428 -1.125 -3.375
H 1.295 -0.733 2.094
H -2.421 0.704 -4.093
C -0.379 -0.059 0.026
C 2.873 0.555 2.744
C -1.446 -0.226 -0.967
H 1.969 1.878 4.118
O 1.902 0.516 0.579
H 0.816 0.968 2.281
H 3.974 0.510 0.487
H 1.183 0.508 -1.297
H 3.755 1.495 4.408
C 1.622 0.304 1.962
C 0.868 0.318 -0.282
C -2.543 -1.038 -0.668
N -4.542 -0.862 -3.771
O 4.685 0.419 1.127
H -0.629 1.076 -2.475
H -0.642 -0.283 1.051
H -4.652 -0.127 -4.450
C 4.114 -0.162 2.288
C 2.864 1.353 3.812
C -3.541 -0.620 -2.826
C -2.456 0.204 -3.133
C -1.435 0.402 -2.217

Frequencies (harmonic, cm-1): 24, 32, 55, 80, 93, 119, 158, 169, 196, 270, 276, 298, 354, 378, 390, 414, 415, 436, 457, 495, 524, 609, 632, 651, 653, 730, 739, 814, 824, 828, 849, 878, 901, 944, 946, 954, 968, 970, 998, 1010, 1032, 1062, 1076, 1091, 1146, 1184, 1201, 1222, 1260, 1264, 1306, 1312, 1329, 1345, 1359, 1363, 1374, 1401, 1445, 1468, 1469, 1507, 1519, 1559, 1626, 1656, 1674, 1696, 1711, 2994, 3001, 3065, 3108, 3144, 3166, 3169, 3183, 3186, 3189, 3206, 3235, 3566, 3668, 3810
Zero-point energy: 6.811 eV
Entropy at 298.15 K (vibrations below 60 cm^-1 counted as 60): 514.7 J/(mol K)
Rotational constants (GHz): 2.165, 0.183, 0.175

C=C(CO)CO/C=C/c1cccs1, C10H12O2S:

25
C=C(CO)CO/C=C/c1cccs1 C10H12O2S
C -1.573 0.342 0.319
H 5.681 -1.069 -1.846
O -0.379 0.952 0.810
C 2.422 -1.815 -2.155
H -1.500 -0.739 0.483
O -1.806 1.830 3.116
C -2.740 0.901 1.071
C 0.784 0.515 0.266
H -3.827 1.440 -0.656
H -3.655 1.036 2.993
C -2.670 0.845 2.572
C 4.609 -1.151 -1.798
H 1.611 -2.384 -2.586
H -2.354 -0.156 2.887
H 1.627 1.034 0.702
H -4.665 1.745 0.964
H -1.667 0.530 -0.753
C 0.930 -0.419 -0.683
C -3.798 1.389 0.424
C 2.216 -0.832 -1.221
S 3.719 -0.126 -0.749
C 3.792 -1.998 -2.486
H -0.981 1.778 2.626
H 4.151 -2.724 -3.199
H 0.073 -0.925 -1.103

Frequencies (harmonic, cm-1): 20, 37, 70, 73, 111, 119, 159, 175, 262, 302, 327, 385, 400, 417, 446, 511, 526, 583, 627, 659, 700, 735, 739, 783, 806, 844, 872, 892, 911, 942, 948, 968, 997, 1010, 1062, 1063, 1076, 1099, 1189, 1222, 1249, 1256, 1265, 1312, 1334, 1358, 1370, 1396, 1403, 1444, 1468, 1482, 1508, 1520, 1565, 1695, 1711, 2994, 3003, 3068, 3109, 3146, 3195, 3198, 3208, 3226, 3236, 3257, 3812
Zero-point energy: 5.446 eV
Entropy at 298.15 K (vibrations below 60 cm^-1 counted as 60): 485.4 J/(mol K)
Rotational constants (GHz): 2.161, 0.245, 0.227